# Computed interaction energies of methyl formate, COC=O and 2-pyridone, O=c1cccc[nH]1, O···H (gas phase, molecules kept rigid in the shapes that they have in contact, zero with the same shapes far apart, ±0.1 kcal/mol)

| distance (Å) | energy (kcal/mol) |
| --- | --- |
| 1.51 | -3.9 |
| 1.71 | -8.9 |
| 1.91 | -10.0 |
| 2.11 | -9.4 |
| 2.31 | -8.2 |
| 2.61 | -6.4 |
| 2.91 | -4.8 |
| 3.41 | -3.1 |
| 3.91 | -2.1 |
| 4.91 | -1.0 |
| 5.91 | -0.6 |
| 7.91 | -0.2 |